Reaction enthalpies from bond strengths (computed, isolated molecules, 298.15 K, bond dissociation enthalpies in kJ/mol, ±2 kJ/mol):

Oc1ccc(C2CC2)o1 + C -> CO + c1coc(C2CC2)c1
Broken: O-C in Oc1ccc(C2CC2)o1 491.5, C-H in C 438.0
Formed: O-C in CO 384.1, C-H in c1coc(C2CC2)c1 499.5
ΔH = 929.5 - 883.6 = 45.9 kJ/mol